## Binding of pairs of molecules, computed (isolated molecules, best geometry found, against the relaxed molecules far apart, from a machine-learned potential, ±0.1 kcal/mol)

pair	binding energy (kcal/mol)
c1cnc[nH]1 with acetamide, CC(N)=O	9.7
phenol, Oc1ccccc1 with sulfur dioxide, O=S=O	4.6
C=C(C)CS with formamide, NC=O	5.8

18
c1cnc[nH]1 and CC(N)=O, binding energy 9.7 kcal/mol
C 2.11 -0.71 0.86
C 3.12 0.15 1.19
N 2.63 1.23 1.88
C 1.34 1.02 1.96
N 0.97 -0.14 1.37
H 2.10 -1.65 0.35
H 4.17 0.05 0.98
H 0.63 1.67 2.44
H 0.02 -0.48 1.23
C -2.94 -0.37 -1.63
C -1.67 -0.28 -0.82
N -0.63 0.34 -1.42
O -1.60 -0.76 0.30
H -3.08 -1.41 -1.93
H -3.77 -0.09 -1.00
H -2.92 0.26 -2.52
H -0.71 0.74 -2.33
H 0.24 0.43 -0.92

16
Oc1ccccc1 and O=S=O, binding energy 4.6 kcal/mol
O -0.27 -1.35 1.99
C 0.23 -0.59 0.98
C 0.38 0.79 1.09
C 0.89 1.51 0.01
C 1.25 0.86 -1.17
C 1.10 -0.52 -1.26
C 0.59 -1.25 -0.20
H -0.57 -0.78 2.70
H 0.10 1.29 2.00
H 1.00 2.58 0.10
H 1.64 1.43 -2.00
H 1.37 -1.03 -2.17
H 0.45 -2.32 -0.26
O -2.99 0.33 0.50
S -2.37 0.10 -0.77
O -2.79 -1.04 -1.53

19
C=C(C)CS and NC=O, binding energy 5.8 kcal/mol
C -0.02 -1.77 -0.04
C 0.81 -0.90 -0.63
C 2.16 -0.56 -0.08
C 0.42 -0.23 -1.92
S 0.24 1.58 -1.78
H 0.26 -2.27 0.88
H -0.99 -2.00 -0.45
H 2.35 -1.10 0.84
H 2.93 -0.82 -0.80
H 2.23 0.51 0.11
H -0.51 -0.65 -2.31
H 1.20 -0.38 -2.66
H -0.91 1.56 -1.09
N -1.18 0.77 1.90
C -2.18 1.55 1.43
O -2.54 1.58 0.27
H -0.68 0.16 1.27
H -0.93 0.80 2.87
H -2.66 2.16 2.21